# Vibrations of O=C(NC1CCCCCCC1)[C@@]12CCCC[C@@]1(CCO)OCC2, C19H33NO3 (computed, gas phase, harmonic)

Frequencies (harmonic, cm-1): 19, 28, 41, 49, 89, 98, 124, 130, 148, 165, 180, 201, 208, 223, 233, 266, 286, 293, 314, 330, 346, 365, 368, 391, 401, 416, 434, 435, 457, 482, 505, 509, 557, 565, 571, 592, 644, 662, 694, 720, 739, 750, 799, 804, 814, 819, 840, 851, 870, 878, 886, 892, 906, 915, 935, 951, 956, 959, 984, 988, 1002, 1009, 1028, 1034, 1040, 1057, 1084, 1096, 1102, 1106, 1113, 1118, 1129, 1137, 1153, 1171, 1176, 1184, 1193, 1209, 1216, 1219, 1236, 1252, 1254, 1261, 1272, 1273, 1280, 1293, 1295, 1308, 1320, 1329, 1330, 1346, 1359, 1362, 1367, 1373, 1375, 1380, 1383, 1386, 1387, 1389, 1396, 1399, 1401, 1408, 1410, 1460, 1477, 1487, 1489, 1490, 1492, 1494, 1499, 1500, 1506, 1512, 1517, 1518, 1523, 1530, 1532, 1560, 1709, 3012, 3014, 3018, 3021, 3029, 3030, 3043, 3043, 3048, 3049, 3056, 3059, 3059, 3060, 3062, 3064, 3068, 3068, 3072, 3076, 3081, 3084, 3090, 3091, 3096, 3101, 3109, 3109, 3120, 3126, 3130, 3559, 3766
Zero-point energy: 1341 kJ/mol
Entropy at 298.15 K (vibrations below 60 cm^-1 counted as 60): 632.1 J/(mol K)
Rotational constants (GHz): 0.435, 0.160, 0.143